**Computed electron affinities of radicals (isolated molecules, 298.15 K, from a machine-learned potential, ±2 kJ/mol)**

radical: anion; electron affinity (kJ/mol)
CC(C)(C)c1cccc(C=CC[NH])c1: CC(C)(C)c1cccc(C=CC[NH-])c1; 111
CC(=O)ON1CCN([S])CC1: CC(=O)ON1CCN([S-])CC1; 163
[CH2]C(=O)NC1CCC(S(C)(=O)=O)CC1: [CH2-]C(=O)NC1CCC(S(C)(=O)=O)CC1; 173
[CH2]C(=O)ON1CCN(S)CC1: [CH2-]C(=O)ON1CCN(S)CC1; 193
CC(=O)NC1CC[C](S(C)(=O)=O)CC1: CC(=O)NC1CC[C-](S(C)(=O)=O)CC1; 194
O=C[CH]C#CCCc1ccccc1: O=C[CH-]C#CCCc1ccccc1; 211
[CH2]S(=O)(=O)C1CCC(NC(C)=O)CC1: [CH2-]S(=O)(=O)C1CCC(NC(C)=O)CC1; 237
CC(=O)[N]C1CCC(S(C)(=O)=O)CC1: CC(=O)[N-]C1CCC(S(C)(=O)=O)CC1; 296